# Isomers (computed, isolated molecules, 298.15 K)

## C10H4F3NO (±0.03 eV)

| isomer | relative enthalpy (eV) |
| --- | --- |
| N#Cc1ccc2cc(C(F)(F)F)oc2c1 | 0.000 |
| N#Cc1cc2ccc(C(F)(F)F)cc2o1 | 0.011 |

## C8H12O5 (±0.01 eV)

| isomer | relative enthalpy (eV) |
| --- | --- |
| CC(=O)O[C@@H]1CCC[C@@H](C(=O)O)O1 | 0.000 |
| CC(=O)O[C@@H]1CCC[C@H](C(=O)O)O1 | 0.064 |

## C17H19N (±0.03 eV)

| isomer | relative enthalpy (eV) |
| --- | --- |
| CC(C)c1cccc(/C=C/c2ccc(N)cc2)c1 | 0.000 |
| c1ccc(C[C@@H]2CC[C@H](c3ccncc3)C2)cc1 | 0.001 |

## C14H27N (±0.03 eV)

| isomer | relative enthalpy (eV) |
| --- | --- |
| CC(C)[C@@H]1CC[C@H]2CCNCCC[C@@H]2C1 | 0.000 |
| CC(C)[C@@H]1CCCN[C@H]2CCCCC[C@@H]21 | 0.072 |
| C=C[C@@]1(CN)CCCC[C@@H]1C(C)(C)CC | 0.627 |

## C4H9NO2S (±0.008 eV)

| isomer | relative enthalpy (eV) |
| --- | --- |
| CC/C(=N/O)[S@@](C)=O | 0.000 |
| CC/C(=N\O)[S@@](C)=O | 0.005 |

## C8H18B2O5 (±0.011 eV)

| isomer | relative enthalpy (eV) |
| --- | --- |
| CO[C@@H]1CCC[C@@H](B(O)O)[C@H](B(O)O)C1 | 0.000 |
| CO[C@@H]1CCC[C@@H](B(O)O)[C@@H](B(O)O)C1 | 0.016 |
| CO[C@@H]1CCC[C@H](B(O)O)[C@@H](B(O)O)C1 | 0.048 |
| CO[C@@H]1CCC[C@H](B(O)O)[C@H](B(O)O)C1 | 0.073 |

## C14H21F3N4S3 (±0.015 eV)

| isomer | relative enthalpy (eV) |
| --- | --- |
| CS[C@@H]1NC[C@@]2(/N=N/[C@]34CSC[C@H]3C[C@H]4C(F)(F)F)CCN[C@H]2S1 | 0.000 |
| CS[C@@H]1NC[C@@]2(/N=N/[C@]34CSC[C@H]3C[C@H]4C(F)(F)F)CCN[C@@H]2S1 | 0.194 |
| CS[C@@H]1NC[C@]2(/N=N/[C@@]34CSC[C@H]3C[C@H]4C(F)(F)F)CCN[C@@H]2S1 | 0.739 |

## C12H11F3OS (±0.012 eV)

| isomer | relative enthalpy (eV) |
| --- | --- |
| CSCC(=O)/C=C/c1ccc(C(F)(F)F)cc1 | 0.000 |
| CSCC(=O)/C=C\c1ccc(C(F)(F)F)cc1 | 0.202 |